**Molecules in contact, computed (isolated molecules, best geometry found, against the relaxed molecules far apart, machine-learned potential, ±0.1 kcal/mol)**

| pair | interaction energy (kcal/mol) | closest contact |
| --- | --- | --- |
| pentane, CCCCC with pyrrole, c1cc[nH]c1 | -3.6 | H···H 2.66 Å |